Relaxed molecules, calculated positions (Å). Atoms in the order of the SMILES, hydrogens last

NC[C@@H](Br)CS

atom x y z
N1 1.112 -0.259 1.187
C2 0.992 -0.450 -0.252
C3 -0.463 -0.523 -0.670
Br4 -1.221 -2.230 -0.038
C5 -1.345 0.585 -0.130
S6 -0.815 2.223 -0.700
H7 0.787 -1.087 1.671
H8 2.081 -0.131 1.441
H9 1.504 -1.338 -0.635
H10 1.423 0.419 -0.750
H11 -0.536 -0.584 -1.753
H12 -2.363 0.458 -0.489
H13 -1.354 0.572 0.955
H14 0.200 2.346 0.164

OC[C@@H](O)/C=C\CCl

atom x y z
O1 -2.205 1.686 1.195
C2 -1.434 0.507 1.249
C3 -0.178 0.633 0.410
O4 0.521 1.750 0.966
C5 0.669 -0.596 0.491
C6 1.027 -1.396 -0.517
C7 0.633 -1.237 -1.943
Cl8 2.078 -0.837 -2.935
H9 -1.609 2.410 1.407
H10 -2.054 -0.301 0.865
H11 -1.147 0.267 2.278
H12 -0.472 0.861 -0.616
H13 1.300 1.917 0.431
H14 1.037 -0.824 1.486
H15 1.678 -2.237 -0.310
H16 0.239 -2.162 -2.354
H17 -0.084 -0.442 -2.106

NCCCCC=O

atom x y z
N1 1.856 0.303 -1.082
C2 1.491 -0.413 0.136
C3 0.710 0.487 1.083
C4 -0.644 0.959 0.558
C5 -1.642 -0.173 0.338
C6 -1.599 -0.826 -1.014
O7 -0.991 -0.405 -1.970
H8 1.049 0.368 -1.691
H9 2.557 -0.216 -1.590
H10 0.920 -1.333 -0.058
H11 2.409 -0.720 0.637
H12 1.327 1.360 1.297
H13 0.555 -0.044 2.027
H14 -1.065 1.658 1.280
H15 -0.516 1.511 -0.374
H16 -1.535 -0.959 1.091
H17 -2.673 0.184 0.443
H18 -2.210 -1.742 -1.112

N[C@@H]1CC[C@H]1C(F)F

atom x y z
N1 -0.502 0.085 -2.070
C2 0.108 0.395 -0.798
C3 1.533 -0.068 -0.401
C4 0.996 -0.317 1.026
C5 -0.422 -0.378 0.422
C6 -1.575 0.205 1.177
F7 -1.275 1.460 1.614
F8 -1.837 -0.543 2.287
H9 -0.288 -0.865 -2.345
H10 -0.158 0.694 -2.800
H11 0.006 1.465 -0.616
H12 2.354 0.633 -0.532
H13 1.774 -1.007 -0.898
H14 1.111 0.562 1.657
H15 1.349 -1.194 1.558
H16 -0.680 -1.398 0.131
H17 -2.491 0.270 0.590

NCOCCC(=O)O

atom x y z
N1 -2.192 1.015 0.234
C2 -2.009 -0.364 0.573
O3 -0.807 -0.957 0.086
C4 0.325 -0.656 0.876
C5 1.535 -0.654 -0.025
C6 1.522 0.534 -0.949
O7 0.985 1.587 -0.723
O8 2.224 0.305 -2.075
H9 -2.169 1.130 -0.770
H10 -1.447 1.589 0.607
H11 -2.812 -0.947 0.130
H12 -2.048 -0.469 1.659
H13 0.226 0.328 1.342
H14 0.440 -1.402 1.666
H15 2.452 -0.593 0.566
H16 1.583 -1.570 -0.612
H17 2.193 1.125 -2.584

C#CCSSC[SiH3]

atom x y z
C1 -1.660 -2.065 -0.204
C2 -0.468 -2.236 -0.159
C3 0.970 -2.447 -0.092
S4 1.951 -1.140 -0.904
S5 1.606 0.473 0.283
C6 0.161 1.269 -0.459
Si7 -0.425 2.667 0.652
H8 -2.711 -1.922 -0.246
H9 1.300 -2.527 0.941
H10 1.245 -3.364 -0.613
H11 -0.637 0.536 -0.563
H12 0.425 1.654 -1.444
H13 -0.923 2.120 1.927
H14 0.682 3.604 0.921
H15 -1.515 3.384 -0.039

N#C[C@@H]1C[C@H]1OC(F)(F)F

atom x y z
N1 0.326 -0.999 3.214
C2 0.558 -0.753 2.107
C3 0.833 -0.409 0.739
C4 1.319 0.991 0.408
C5 -0.064 0.597 0.063
O6 -0.304 0.425 -1.311
C7 -1.342 -0.386 -1.609
F8 -1.141 -1.638 -1.195
F9 -2.480 0.030 -1.055
F10 -1.484 -0.394 -2.918
H11 1.201 -1.211 0.118
H12 1.456 1.682 1.224
H13 2.020 1.062 -0.407
H14 -0.895 1.005 0.619

C=C[C@@H](F)c1ccccc1

atom x y z
C1 2.681 -1.011 -1.516
C2 1.517 -0.374 -1.623
C3 1.130 0.766 -0.739
F4 0.878 1.879 -1.539
C5 -0.093 0.458 0.088
C6 0.023 -0.417 1.168
C7 -1.090 -0.735 1.934
C8 -2.330 -0.183 1.625
C9 -2.447 0.686 0.549
C10 -1.332 1.008 -0.221
H11 2.926 -1.848 -2.153
H12 3.417 -0.708 -0.784
H13 0.778 -0.673 -2.356
H14 1.966 1.029 -0.087
H15 0.986 -0.851 1.405
H16 -0.990 -1.410 2.773
H17 -3.196 -0.428 2.223
H18 -3.407 1.119 0.305
H19 -1.419 1.691 -1.051